## Calculated enthalpies of homolysis (isolated molecules, 298.15 K, from a machine-learned potential, ±2 kJ/mol)

### CC(=O)Nc1ccncc1C

bond	radicals formed	enthalpy of homolysis (kJ/mol)
C-C	[CH3] (methyl radical) + Cc1cnccc1N[C]=O	369.3
C-N	C[C]=O (acetyl radical) + Cc1cnccc1[NH]	356.7
C-N	CC([NH])=O + Cc1[c]ccnc1	460.8
C-C	CC(=O)Nc1[c]cncc1 + [CH3] (methyl radical)	436.5
C-H	[CH2]C(=O)Nc1ccncc1C + [H] (hydrogen atom)	409.9
N-H	CC(=O)[N]c1ccncc1C + [H] (hydrogen atom)	414.8
C-H	CC(=O)Nc1[c]cncc1C + [H] (hydrogen atom)	475.5
C-H	CC(=O)Nc1c[c]ncc1C + [H] (hydrogen atom)	450.8
C-H	CC(=O)Nc1ccn[c]c1C + [H] (hydrogen atom)	448.1
C-H	[CH2]c1cnccc1NC(C)=O + [H] (hydrogen atom)	378.2

### Fc1cc(Br)no1

bond	radicals formed	enthalpy of homolysis (kJ/mol)
C-F	[F] (fluorine atom) + Brc1c[c]on1	539.4
C-Br	Fc1c[c]no1 + [Br] (bromine atom)	345.3
C-H	Fc1[c]c(Br)no1 + [H] (hydrogen atom)	519.6

### CSCC=CS(C)(=O)=O

bond	radicals formed	enthalpy of homolysis (kJ/mol)
C-S	[CH3] (methyl radical) + CS(=O)(=O)C=CC[S]	315.1
C-S	C[S] + [CH2]C=CS(C)(=O)=O	248.4
C-C	[CH2]SC + [CH]=CS(C)(=O)=O	397.3
C-S	[CH]=CCSC + C[S](=O)=O	341.2
C-S	CSCC=C[S](=O)=O + [CH3] (methyl radical)	301.7
C-H	[CH2]SCC=CS(C)(=O)=O + [H] (hydrogen atom)	395.6
C-H	CS[CH]C=CS(C)(=O)=O + [H] (hydrogen atom)	336.8
C-H	CSC[C]=CS(C)(=O)=O + [H] (hydrogen atom)	449.8
C-H	CSCC=[C]S(C)(=O)=O + [H] (hydrogen atom)	462.9
C-H	[CH2]S(=O)(=O)C=CCSC + [H] (hydrogen atom)	436.0